## Calculated bond dissociation enthalpies (gas phase, 298.15 K, machine-learned potential, ±1.9 kJ/mol)

### CC(C)C(C)CC(F)(F)F

bond: radicals formed; bond dissociation enthalpy (kJ/mol)
C-C: [CH3] + C[CH]C(C)CC(F)(F)F; 365.5
C-C: C[CH]C + C[CH]CC(F)(F)F; 352.3
C-C: CC(C)[CH]CC(F)(F)F + [CH3]; 363.3
C-C: C[CH]C(C)C + [CH2]C(F)(F)F; 374.6
C-C: [CH2]C(C)C(C)C + F[C](F)F; 419.9
C-F: CC(C)C(C)C[C](F)F + [F]; 530.0
C-H: [CH2]C(C)C(C)CC(F)(F)F + [H]; 423.5
C-H: C[C](C)C(C)CC(F)(F)F + [H]; 400.3
C-H: C[C](CC(F)(F)F)C(C)C + [H]; 400.4
C-H: [CH2]C(CC(F)(F)F)C(C)C + [H]; 423.1
C-H: CC(C)C(C)[CH]C(F)(F)F + [H]; 421.2

### CC(C)C(C)CC1CC1

C-C: [CH3] + C[CH]C(C)CC1CC1; 362.9
C-C: C[CH]C + C[CH]CC1CC1; 353.2
C-C: CC(C)[CH]CC1CC1 + [CH3]; 365.6
C-C: C[CH]C(C)C + [CH2]C1CC1; 349.5
C-C: [CH2]C(C)C(C)C + [CH]1CC1; 408.4
C-H: [CH2]C(C)C(C)CC1CC1 + [H]; 423.2
C-H: C[C](C)C(C)CC1CC1 + [H]; 400.9
C-H: C[C](CC1CC1)C(C)C + [H]; 404.7
C-H: [CH2]C(CC1CC1)C(C)C + [H]; 422.1
C-H: CC(C)C(C)[CH]C1CC1 + [H]; 402.3
C-H: CC(C)C(C)C[C]1CC1 + [H]; 441.2
C-H: CC(C)C(C)CC1[CH]C1 + [H]; 454.4

### CC(C)C(C)CCc1ccccc1

C-C: [CH3] + C[CH]C(C)CCc1ccccc1; 360.7
C-C: C[CH]C + C[CH]CCc1ccccc1; 353.9
C-C: CC(C)[CH]CCc1ccccc1 + [CH3]; 364.6
C-C: C[CH]C(C)C + [CH2]Cc1ccccc1; 363.8
C-C: [CH2]C(C)C(C)C + [CH2]c1ccccc1; 321.1
C-C: [CH2]CC(C)C(C)C + [c]1ccccc1; 430.3
C-H: [CH2]C(C)C(C)CCc1ccccc1 + [H]; 424.7
C-H: C[C](C)C(C)CCc1ccccc1 + [H]; 397.6
C-H: C[C](CCc1ccccc1)C(C)C + [H]; 404.0
C-H: [CH2]C(CCc1ccccc1)C(C)C + [H]; 421.1
C-H: CC(C)C(C)[CH]Cc1ccccc1 + [H]; 411.3
C-H: CC(C)C(C)C[CH]c1ccccc1 + [H]; 367.3
C-H: CC(C)C(C)CCc1[c]cccc1 + [H]; 469.5
C-H: CC(C)C(C)CCc1c[c]ccc1 + [H]; 470.1
C-H: CC(C)C(C)CCc1cc[c]cc1 + [H]; 472.2

### CC(C)C(C)CF

C-C: [CH3] + C[CH]C(C)CF; 364.9
C-C: C[CH]C + C[CH]CF; 357.5
C-C: CC(C)[CH]CF + [CH3]; 369.1
C-C: C[CH]C(C)C + [CH2]F; 374.6
C-F: [CH2]C(C)C(C)C + [F]; 472.2
C-H: [CH2]C(C)C(C)CF + [H]; 423.4
C-H: C[C](C)C(C)CF + [H]; 402.9
C-H: C[C](CF)C(C)C + [H]; 405.1
C-H: [CH2]C(CF)C(C)C + [H]; 424.0
C-H: CC(C)C(C)[CH]F + [H]; 415.4

### CC(C)C(C)CS

C-C: [CH3] + C[CH]C(C)CS; 364.4
C-C: C[CH]C + C[CH]CS; 350.5
C-C: CC(C)[CH]CS + [CH3]; 361.3
C-C: C[CH]C(C)C + [CH2]S; 339.2
C-S: [CH2]C(C)C(C)C + [SH]; 312.4
C-H: [CH2]C(C)C(C)CS + [H]; 425.0
C-H: C[C](C)C(C)CS + [H]; 400.8
C-H: C[C](CS)C(C)C + [H]; 397.3
C-H: [CH2]C(CS)C(C)C + [H]; 422.8
C-H: CC(C)C(C)[CH]S + [H]; 390.9
S-H: CC(C)C(C)C[S] + [H]; 362.3

### CC(C)C(F)(F)F

C-C: [CH3] + C[CH]C(F)(F)F; 381.5
C-C: C[CH]C + F[C](F)F; 420.3
C-F: CC(C)[C](F)F + [F]; 536.1
C-H: [CH2]C(C)C(F)(F)F + [H]; 430.7
C-H: C[C](C)C(F)(F)F + [H]; 415.0